Reaction enthalpies from bond strengths, calculated (gas phase, 298.15 K, bond dissociation enthalpies in kJ/mol, ±2 kJ/mol):

N#Cc1ccc(C=O)cn1 + hydrogen peroxide, OO -> N#Cc1ccc(O)cn1 + formic acid, O=CO: ΔH -308 kJ/mol
  broken: C-C in N#Cc1ccc(C=O)cn1 410, O-O in hydrogen peroxide, OO 210
  formed: C-O in N#Cc1ccc(O)cn1 471, C-O in formic acid, O=CO 457

N#Cc1ccc(Cl)cn1 + chloromethane, CCl -> Cc1nc(C#N)ccc1Cl + hydrogen chloride, Cl: ΔH -55 kJ/mol
  broken: C-H in N#Cc1ccc(Cl)cn1 458, C-Cl in chloromethane, CCl 350
  formed: C-C in Cc1nc(C#N)ccc1Cl 432, H-Cl in hydrogen chloride, Cl 431

N#Cc1ccc(S)nc1 + hydrogen fluoride, F -> Fc1ccc(S)nc1 + hydrogen cyanide, C#N: ΔH 77 kJ/mol
  broken: C-C in N#Cc1ccc(S)nc1 560, F-H in hydrogen fluoride, F 570
  formed: C-F in Fc1ccc(S)nc1 525, C-H in hydrogen cyanide, C#N 528